Reaction enthalpies from bond strengths (computed, isolated molecules, 298.15 K, bond dissociation enthalpies in kJ/mol, ±2 kJ/mol)

CSc1ccc(C)o1 + N (ammonia) -> Cc1ccc(N)o1 + CS (methanethiol): ΔH 14 kJ/mol
  broken: C-S in CSc1ccc(C)o1 387, N-H in N (ammonia) 449
  formed: C-N in Cc1ccc(N)o1 462, S-H in CS (methanethiol) 360

CSc1ccc(F)o1 + [H][H] (hydrogen) -> CS (methanethiol) + Fc1ccco1 (2-fluorofuran): ΔH -34 kJ/mol
  broken: S-C in CSc1ccc(F)o1 398, H-H in [H][H] (hydrogen) 435
  formed: S-H in CS (methanethiol) 360, C-H in Fc1ccco1 (2-fluorofuran) 507

CSc1ccco1 (2-methylthiofuran) + S (hydrogen sulfide) -> CSc1ccc(S)o1 + [H][H] (hydrogen): ΔH 50 kJ/mol
  broken: C-H in CSc1ccco1 (2-methylthiofuran) 498, S-H in S (hydrogen sulfide) 380
  formed: C-S in CSc1ccc(S)o1 393, H-H in [H][H] (hydrogen) 435

Cc1ccc(C)o1 + CCl (chloromethane) -> C (methane) + Cc1ccc(CCl)o1: ΔH -8 kJ/mol
  broken: H-C in Cc1ccc(C)o1 361, C-Cl in CCl (chloromethane) 350
  formed: H-C in C (methane) 438, C-Cl in Cc1ccc(CCl)o1 281